**Bond dissociation enthalpies (computed, gas phase, 298.15 K, ±3 kJ/mol)**

CC(C)COC(=O)c1cccc(Br)c1

bond: radicals formed | bond dissociation enthalpy (kJ/mol)
- C-Br: CC(C)COC(=O)c1c[c]ccc1 + bromine atom, [Br] | 343
- C-C: isopropyl radical, C[CH]C + [CH2]OC(=O)c1cccc(Br)c1 | 371
- C-C: methyl radical, [CH3] + C[CH]COC(=O)c1cccc(Br)c1 | 373
- C-O: [CH2]C(C)C + [O]C(=O)c1cccc(Br)c1 | 381
- C-H: C[C](C)COC(=O)c1cccc(Br)c1 + hydrogen atom, [H] | 406
- C-H: CC(C)[CH]OC(=O)c1cccc(Br)c1 + hydrogen atom, [H] | 411
- C-O: CC(C)C[O] + O=[C]c1cccc(Br)c1 | 422
- C-H: [CH2]C(C)COC(=O)c1cccc(Br)c1 + hydrogen atom, [H] | 427
- C-C: CC(C)CO[C]=O + Brc1c[c]ccc1 | 448
- C-H: CC(C)COC(=O)c1c[c]cc(Br)c1 + hydrogen atom, [H] | 473
- C-H: CC(C)COC(=O)c1cc[c]c(Br)c1 + hydrogen atom, [H] | 477
- C-H: CC(C)COC(=O)c1[c]ccc(Br)c1 + hydrogen atom, [H] | 478
- C-H: CC(C)COC(=O)c1[c]c(Br)ccc1 + hydrogen atom, [H] | 480

CC(C)COC(=O)c1cccc(C(C)C)c1

- C-C: C[CH]c1cccc(C(=O)OCC(C)C)c1 + methyl radical, [CH3] | 321
- C-H: C[C](C)c1cccc(C(=O)OCC(C)C)c1 + hydrogen atom, [H] | 364
- C-C: isopropyl radical, C[CH]C + [CH2]OC(=O)c1cccc(C(C)C)c1 | 369
- C-C: methyl radical, [CH3] + C[CH]COC(=O)c1cccc(C(C)C)c1 | 374
- C-O: [CH2]C(C)C + CC(C)c1cccc(C([O])=O)c1 | 376
- C-H: C[C](C)COC(=O)c1cccc(C(C)C)c1 + hydrogen atom, [H] | 407
- C-H: CC(C)[CH]OC(=O)c1cccc(C(C)C)c1 + hydrogen atom, [H] | 410
- C-O: CC(C)C[O] + CC(C)c1cccc([C]=O)c1 | 420
- C-C: CC(C)COC(=O)c1c[c]ccc1 + isopropyl radical, C[CH]C | 423
- C-H: [CH2]C(C)c1cccc(C(=O)OCC(C)C)c1 + hydrogen atom, [H] | 425
- C-H: [CH2]C(C)COC(=O)c1cccc(C(C)C)c1 + hydrogen atom, [H] | 426
- C-C: CC(C)CO[C]=O + CC(C)c1c[c]ccc1 | 450
- C-H: CC(C)COC(=O)c1cc[c]c(C(C)C)c1 + hydrogen atom, [H] | 469
- C-H: CC(C)COC(=O)c1c[c]cc(C(C)C)c1 + hydrogen atom, [H] | 471
- C-H: CC(C)COC(=O)c1[c]c(C(C)C)ccc1 + hydrogen atom, [H] | 472
- C-H: CC(C)COC(=O)c1[c]ccc(C(C)C)c1 + hydrogen atom, [H] | 476

CC(C)COC(=O)c1cccc(C(F)(F)F)c1

- C-C: isopropyl radical, C[CH]C + [CH2]OC(=O)c1cccc(C(F)(F)F)c1 | 371
- C-C: methyl radical, [CH3] + C[CH]COC(=O)c1cccc(C(F)(F)F)c1 | 374
- C-O: [CH2]C(C)C + [O]C(=O)c1cccc(C(F)(F)F)c1 | 383
- C-H: C[C](C)COC(=O)c1cccc(C(F)(F)F)c1 + hydrogen atom, [H] | 408
- C-H: CC(C)[CH]OC(=O)c1cccc(C(F)(F)F)c1 + hydrogen atom, [H] | 412
- C-O: CC(C)C[O] + O=[C]c1cccc(C(F)(F)F)c1 | 424
- C-H: [CH2]C(C)COC(=O)c1cccc(C(F)(F)F)c1 + hydrogen atom, [H] | 427
- C-C: CC(C)CO[C]=O + FC(F)(F)c1c[c]ccc1 | 450
- C-C: CC(C)COC(=O)c1c[c]ccc1 + F[C](F)F | 462
- C-H: CC(C)COC(=O)c1c[c]cc(C(F)(F)F)c1 + hydrogen atom, [H] | 475
- C-H: CC(C)COC(=O)c1cc[c]c(C(F)(F)F)c1 + hydrogen atom, [H] | 478
- C-H: CC(C)COC(=O)c1[c]ccc(C(F)(F)F)c1 + hydrogen atom, [H] | 478
- C-H: CC(C)COC(=O)c1[c]c(C(F)(F)F)ccc1 + hydrogen atom, [H] | 481
- C-F: CC(C)COC(=O)c1cccc([C](F)F)c1 + fluorine atom, [F] | 500